Proton affinities, computed (isolated molecules, 298.15 K, ±0.03 eV)

N#CC1CCC(N)CC1:

ion formed: atom; proton affinity (eV)
N#CC1CCC([NH3+])CC1: N; 9.447
[NH+]#CC1CCC(N)CC1: N; 8.529

N#CC1CCC(c2ccc(C(F)(F)F)cc2)CC1:

[NH+]#CC1CCC(c2ccc(C(F)(F)F)cc2)CC1: N; 8.318

N#CC1CCC(c2ccc(F)cc2)CC1:

[NH+]#CC1CCC(c2ccc(F)cc2)CC1: N; 8.383

N#CC1CCC(c2ccccc2)CC1:

[NH+]#CC1CCC(c2ccccc2)CC1: N; 8.442

cyanocyclohexane (N#CC1CCCCC1):

[NH+]#CC1CCCCC1: N; 8.435